One bond to hydrogen stretched or pressed, computed positions (nm) and forces (kJ/mol/nm, ±9). Atoms in the order of the SMILES, hydrogens last

molecule	bond	relaxed length (nm)	length (nm)	force on H, away from its neighbour (kJ/mol/nm)	energy above the relaxed shape (kJ/mol)
OC[C@H](COC(F)(F)F)[C@H]1CO1	C2–H15	0.1094	0.1311	-3592	48.2

OC[C@H](COC(F)(F)F)[C@H]1CO1

21
positions, forces
O 0.1851 -0.0008 -0.1878 73 -16 377
C 0.2097 0.0190 -0.0489 1582 -2384 808
C 0.0752 0.0234 0.0213 101 -212 51
C -0.0039 -0.1022 -0.0091 17 -34 23
O -0.1134 -0.1063 0.0844 -28 -9 -6
C -0.2087 -0.1955 0.0559 17 24 -12
F -0.2732 -0.1672 -0.0580 6 -5 8
F -0.1607 -0.3197 0.0424 0 -2 6
F -0.2969 -0.1954 0.1543 -13 2 2
C -0.0013 0.1467 -0.0182 17 26 -56
C -0.0834 0.2193 0.0780 29 1 -12
O 0.0457 0.2684 0.0398 -1 10 12
H 0.2677 0.0089 -0.2353 27 9 0
H 0.2620 0.1131 -0.0313 151 -154 58
H 0.2819 -0.0793 -0.0007 -1971 2723 -1267
H 0.0937 0.0277 0.1288 10 3 0
H 0.0574 -0.1914 0.0043 3 34 9
H -0.0424 -0.1006 -0.1108 -12 0 -23
H -0.0257 0.1546 -0.1236 -2 0 3
H -0.0900 0.1823 0.1794 1 -7 19
H -0.1667 0.2789 0.0431 -9 -4 -1